**Geometry and vibrations (calculated, gas phase, Å, at the energy minimum)**

CC(C)(C)c1nc2c([nH]1)N(C=O)CO2, C9H13N3O2

27
C9H13N3O2
H -0.71 -0.79 -1.39
N 0.53 0.33 1.36
C -1.17 -2.56 2.50
H 1.24 3.59 -0.81
N -0.41 -0.64 -0.44
N -1.56 -2.40 1.08
O -0.53 -1.33 2.89
O -2.99 -2.43 -0.67
C -0.10 -0.82 1.69
H -2.04 -2.74 3.13
H 2.68 0.19 -1.33
C -0.65 -1.44 0.63
H -3.39 -3.33 1.12
C 0.38 1.40 -2.24
H 2.92 1.22 0.08
C 0.98 1.44 -0.84
C 2.48 1.17 -0.91
H 2.97 1.92 -1.54
H -0.33 3.06 -0.20
H -0.44 -3.36 2.58
C -2.73 -2.74 0.48
H 0.82 2.19 -2.85
H 1.11 2.85 0.80
H -0.70 1.55 -2.22
C 0.34 0.41 0.04
C 0.73 2.82 -0.22
H 0.59 0.45 -2.74

Harmonic vibrations (cm^-1): 20, 44, 69, 115, 152, 194, 237, 258, 282, 292, 299, 311, 326, 328, 359, 408, 417, 488, 522, 554, 570, 683, 721, 742, 747, 801, 865, 950, 960, 969, 988, 994, 1000, 1050, 1055, 1073, 1130, 1145, 1174, 1228, 1247, 1261, 1288, 1362, 1379, 1398, 1400, 1409, 1424, 1428, 1458, 1484, 1495, 1497, 1505, 1510, 1516, 1524, 1545, 1581, 1661, 1732, 3015, 3026, 3030, 3037, 3045, 3099, 3105, 3111, 3117, 3127, 3136, 3149, 3677
Zero-point energy: 139.1 kcal/mol
Entropy at 298.15 K (vibrations below 60 cm^-1 counted as 60): 478.8 J/(mol K)
Rotational constants (GHz): 1.339, 0.457, 0.373

CC(C)(C)c1nc[nH]c1CCc1cccnn1, C13H18N4

35
C13H18N4
H 2.22 -2.02 2.24
H -0.19 -0.37 3.06
H 0.89 -0.01 1.72
C -0.51 0.92 -1.22
H -1.30 1.16 1.57
C -1.27 -0.80 -2.26
C 1.36 -2.61 1.94
H 0.65 2.22 0.99
N -0.95 -2.68 1.35
H 2.17 1.37 -0.85
H -1.54 -1.52 -3.02
H 2.19 2.99 -1.58
N -0.88 -4.00 1.15
C 0.12 -1.99 1.74
H 0.27 -5.68 1.14
H 0.08 4.17 -2.12
C 1.45 -3.96 1.73
N -0.65 0.33 -2.47
H -0.44 2.81 -3.13
H -0.86 3.06 0.58
H -1.49 3.40 -1.85
H 2.37 -4.51 1.86
C -0.45 3.22 -2.13
C -0.05 -0.51 1.98
C -1.07 0.10 -0.26
C 0.28 -4.62 1.33
H -1.94 -1.81 -0.51
N -1.55 -0.99 -0.95
H 1.71 1.58 -2.54
H 0.70 3.81 0.24
H -2.14 -0.37 1.51
C 0.17 2.86 0.25
C 0.20 2.25 -1.14
C 1.66 2.03 -1.55
C -1.21 0.14 1.23

Harmonic vibrations (cm^-1): 10, 33, 45, 73, 120, 139, 162, 215, 232, 247, 279, 288, 314, 333, 343, 359, 375, 383, 431, 462, 486, 511, 579, 594, 610, 641, 666, 700, 752, 764, 792, 800, 833, 849, 923, 945, 952, 957, 962, 963, 968, 1013, 1029, 1038, 1043, 1054, 1069, 1089, 1111, 1144, 1172, 1186, 1195, 1229, 1242, 1246, 1255, 1263, 1279, 1337, 1356, 1385, 1392, 1396, 1404, 1422, 1431, 1472, 1474, 1481, 1483, 1485, 1496, 1503, 1505, 1512, 1523, 1536, 1601, 1618, 1632, 3020, 3026, 3026, 3030, 3068, 3083, 3090, 3098, 3102, 3108, 3123, 3132, 3143, 3189, 3197, 3213, 3257, 3620
Zero-point energy: 186.9 kcal/mol
Entropy at 298.15 K (vibrations below 60 cm^-1 counted as 60): 524.1 J/(mol K)
Rotational constants (GHz): 0.959, 0.277, 0.255